**Deprotonation enthalpies, computed (gas phase, 298.15 K, ±0.02 eV)**

**C=CCNCCN**

ion formed: atom; deprotonation enthalpy (eV)
C=CC[N-]CCN: N; 16.535
C=CCNCC[NH-]: N; 16.892

**COC1(N)CCNC1**

COC1([NH-])CCNC1: N; 16.472
COC1(N)CC[N-]C1: N; 16.850

**C#CC1CCN(OC)C1**

[C-]#CC1CCN(OC)C1: C; 16.394

**C=Cc1cc(N)[nH]n1**

C=Cc1cc(N)[n-]n1: N; 15.108
C=Cc1cc([NH-])[nH]n1: N; 15.501

**CC(=O)OCSCCN**

[CH2-]C(=O)OCSCCN: C; 15.709
CC(=O)OCSCC[NH-]: N; 16.857

**ONc1cnc(O)cn1**

[O-]c1cnc(NO)cn1: O; 14.648
O[N-]c1cnc(O)cn1: N; 15.009
[O-]Nc1cnc(O)cn1: O; 15.368

**NN=CC1CC1**

[NH-]N=CC1CC1: N; 16.230

**CN(CO)C(=O)CCO**

CN(C[O-])C(=O)CCO: O; 15.384
CN(CO)C(=O)[CH-]CO: C; 15.637

**COCN=CCC(=O)O**

COCN=C[CH-]C(=O)O: C; 14.584
COCN=CCC(=O)[O-]: O; 14.708